Computed conformers (gas phase, atoms numbered as in the SMILES, hydrogens last, from a machine-learned potential, ±0.004 eV):

C1CC[C@]23CCNC[C@@H]2CCN[C@H]3C1

conformer: shape; ΔE (eV)
- 1: differs in other angles; 0.000
- 2: differs in other angles; 0.129
- 3: differs in other angles; 0.159
- 4: differs in other angles; 0.245

C1CC[C@]23CCNC[C@@H]2CCN[C@@H]3C1

- 1: differs in other angles; 0.000
- 2: differs in other angles; 0.020
- 3: differs in other angles; 0.182
- 4: differs in other angles; 0.238
- 5: differs in other angles; 0.268

CC(C)COC(=S)CF

conformer: shape | ΔE (eV)
- 1: C1-C2-C4-O5 -176°; C2-C4-O5-C6 -178°; C4-O5-C6-S7 -2°; O5-C6-C8-F9 -24° | 0.000
- 2: C1-C2-C4-O5 62°; C2-C4-O5-C6 -180°; C4-O5-C6-S7 1°; O5-C6-C8-F9 17° | 0.008
- 3: C1-C2-C4-O5 -174°; C2-C4-O5-C6 -177°; C4-O5-C6-S7 0°; O5-C6-C8-F9 -179° | 0.018
- 4: C1-C2-C4-O5 -61°; C2-C4-O5-C6 -87°; C4-O5-C6-S7 -2°; O5-C6-C8-F9 -17° | 0.021
- 5: C1-C2-C4-O5 -62°; C2-C4-O5-C6 -178°; C4-O5-C6-S7 0°; O5-C6-C8-F9 -179° | 0.031

CN(C)/C=C\C=C\c1ccc(N)cc1

- 1: C1-N2-C4-C5 4°; C4-C5-C6-C7 180°; C6-C7-C8-C9 10°; C10-C11-N12-H27 156° | 0.000
- 2: C1-N2-C4-C5 32°; C4-C5-C6-C7 -176°; C6-C7-C8-C9 -174°; C10-C11-N12-H27 -27° | 0.047
- 3: C1-N2-C4-C5 -8°; C4-C5-C6-C7 -44°; C6-C7-C8-C9 -15°; C10-C11-N12-H27 28° | 0.141
- 4: C1-N2-C4-C5 -148°; C4-C5-C6-C7 42°; C6-C7-C8-C9 -171°; C10-C11-N12-H27 26° | 0.143
- 5: C1-N2-C4-C5 -9°; C4-C5-C6-C7 -43°; C6-C7-C8-C9 -17°; C10-C11-N12-H27 -156° | 0.143